# Acidities (computed, gas phase, 298.15 K, from a machine-learned potential, ±0.5 kcal/mol)

## C#CC1C=C1S(C)=O

ion formed,atom,deprotonation enthalpy (kcal/mol)
C#CC1C=C1S([CH2-])=O,C,367.9
[C-]#CC1C=C1S(C)=O,C,368.1

## C#CCC1=CC1CC#N

ion formed,atom,deprotonation enthalpy (kcal/mol)
[C-]#CCC1=CC1CC#N,C,367.8
C#CCC1=CC1[CH-]C#N,C,368.2